## Electron affinities of radicals, computed (gas phase, 298.15 K, ±2 kJ/mol)

radical,anion,electron affinity (kJ/mol)
Cc1cc([N]O)cc(C(F)F)c1,Cc1cc([N-]O)cc(C(F)F)c1,157
Cc1cc(N[O])cc(C(F)F)c1,Cc1cc(N[O-])cc(C(F)F)c1,134
Cc1cc([O])c(N(C)C)cc1C=NO,Cc1cc([O-])c(N(C)C)cc1C=NO,221
Cc1cc(O)c(N(C)C)cc1C=N[O],Cc1cc(O)c(N(C)C)cc1C=N[O-],174
Cc1cc([O])c([N+](=O)[O-])c(C=NO)c1,Cc1cc([O-])c([N+](=O)[O-])c(C=NO)c1,302
Cc1cc(O)c([N+](=O)[O-])c(C=N[O])c1,Cc1cc(O)c([N+](=O)[O-])c(C=N[O-])c1,244
CC1=CC(O)=C[N]1,Cc1cc(O)c[n-]1,170
Cc1cc([O])cc(OC23CCCCC2CCSC3)c1,Cc1cc([O-])cc(OC23CCCCC2CCSC3)c1,226
C[C](Oc1cc(C)[nH]n1)S(N)(=O)=O,Cc1cc(O[C-](C)S(N)(=O)=O)n[nH]1,162
Cc1cc(OC(C)S([NH])(=O)=O)n[nH]1,Cc1cc(OC(C)S([NH-])(=O)=O)n[nH]1,320
CC1=CC(OC(C)S(N)(=O)=O)=N[N]1,Cc1cc(OC(C)S(N)(=O)=O)n[n-]1,319
[CH2]S(=O)(=O)c1c(OC(F)(F)F)cc(C)nc1Oc1ccsn1,[CH2-]S(=O)(=O)c1c(OC(F)(F)F)cc(C)nc1Oc1ccsn1,269